## Computed conformers (gas phase, atoms numbered as in the SMILES, hydrogens last, from a machine-learned potential, ±0.4 kJ/mol)

### CC/C=C\CBr

conformer,shape,ΔE (kJ/mol)
1,C1-C2-C3-C4 -116°; C3-C4-C5-Br6 104°,0.00
2,C1-C2-C3-C4 112°; C3-C4-C5-Br6 106°,0.42
3,C1-C2-C3-C4 -1°; C3-C4-C5-Br6 101°,12.37

### C#CCC[C@@H](OC)OC(C)=O

conformer,shape,ΔE (kJ/mol)
1,C2-C3-C4-C5 -59°; C3-C4-C5-O6 -178°; C4-C5-O6-C7 -170°; C4-C5-O8-C9 142°; C5-O8-C9-C10 -180°,0.00
2,C2-C3-C4-C5 60°; C3-C4-C5-O6 61°; C4-C5-O6-C7 -169°; C4-C5-O8-C9 88°; C5-O8-C9-C10 178°,0.78
3,C2-C3-C4-C5 -177°; C3-C4-C5-O6 179°; C4-C5-O6-C7 -172°; C4-C5-O8-C9 138°; C5-O8-C9-C10 178°,2.03
4,C2-C3-C4-C5 178°; C3-C4-C5-O6 64°; C4-C5-O6-C7 -170°; C4-C5-O8-C9 86°; C5-O8-C9-C10 179°,2.05
5,C2-C3-C4-C5 -178°; C3-C4-C5-O6 -56°; C4-C5-O6-C7 -170°; C4-C5-O8-C9 87°; C5-O8-C9-C10 178°,2.10